**Computed isomers of C12H14O (isolated molecules, 298.15 K, ±1 kJ/mol)**

isomer: ΔH relative to the lowest isomer listed (kJ/mol)
COc1ccc(/C=C/C2CC2)cc1: 0
COc1ccc(/C=C\C2CC2)cc1: 7